Heats of reaction, calculated (isolated molecules, 298.15 K, ±0.8 kcal/mol):

reaction: type, reaction enthalpy (kcal/mol)
- COS(=O)(=O)OCc1ccc(F)cc1 + O = CO + O=S(=O)(O)OCc1ccc(F)cc1: hydrolysis of the sulfonate or sulfate, 5.8
- COS(=O)(=O)OCc1ccc(F)cc1 + ClCl = O=S(=O)(OCCl)OCc1ccc(F)cc1 + Cl: chlorination of a saturated carbon, -27.0
- COS(=O)(=O)OCc1ccc(F)cc1 + O[N+](=O)[O-] = COS(=O)(=O)OCc1ccc(F)cc1[N+](=O)[O-] + O: nitration of the aromatic ring with nitric acid, -25.0
- COS(=O)(=O)OCc1ccc(F)cc1 + ClCl = COS(=O)(=O)OCc1ccc(F)c(Cl)c1 + Cl: chlorination of the aromatic ring, -24.5
- COS(=O)(=O)OCc1ccc(N)cc1 + O[N+](=O)[O-] = COS(=O)(=O)OCc1ccc(N)c([N+](=O)[O-])c1 + O: nitration of the aromatic ring with nitric acid, -29.1
- COS(=O)(=O)OCc1ccc(N)cc1 + ClCl = Nc1ccc(COS(=O)(=O)OCCl)cc1 + Cl: chlorination of a saturated carbon, -26.9
- COS(=O)(=O)OCc1ccc(N)cc1 + O = CO + Nc1ccc(COS(=O)(=O)O)cc1: hydrolysis of the sulfonate or sulfate, 5.1
- COS(=O)(=O)OCc1ccc(N)cc1 + O[N+](=O)[O-] = COS(=O)(=O)OCc1ccc(N)cc1[N+](=O)[O-] + O: nitration of the aromatic ring with nitric acid, -25.7